Conformers, calculated (gas phase, atoms numbered as in the SMILES, hydrogens last, from a machine-learned potential, ±0.004 eV):

C#C[C@H](C=C)OC/C=C/C1CC1:

| conformer | shape | relative energy (eV) |
| --- | --- | --- |
| 1 | C2-C3-C4-C5 -126°; C2-C3-O6-C7 -64°; C3-O6-C7-C8 -65°; O6-C7-C8-C9 118°; C8-C9-C10-C11 -146° | 0.000 |
| 2 | C2-C3-C4-C5 -126°; C2-C3-O6-C7 -63°; C3-O6-C7-C8 -65°; O6-C7-C8-C9 121°; C8-C9-C10-C11 22° | 0.058 |
| 3 | C2-C3-C4-C5 4°; C2-C3-O6-C7 -67°; C3-O6-C7-C8 -174°; O6-C7-C8-C9 -123°; C8-C9-C10-C11 -21° | 0.082 |
| 4 | C2-C3-C4-C5 4°; C2-C3-O6-C7 -68°; C3-O6-C7-C8 176°; O6-C7-C8-C9 122°; C8-C9-C10-C11 -88° | 0.087 |
| 5 | C2-C3-C4-C5 -127°; C2-C3-O6-C7 -74°; C3-O6-C7-C8 -79°; O6-C7-C8-C9 -10°; C8-C9-C10-C11 36° | 0.124 |

C#C[C@H](C=C)OC/C=C/C=C:

| conformer | shape | relative energy (eV) |
| --- | --- | --- |
| 1 | C2-C3-C4-C5 -127°; C2-C3-O6-C7 -73°; C3-O6-C7-C8 -79°; O6-C7-C8-C9 -8°; C8-C9-C10-C11 -179° | 0.000 |
| 2 | C2-C3-C4-C5 5°; C2-C3-O6-C7 -67°; C3-O6-C7-C8 177°; O6-C7-C8-C9 124°; C8-C9-C10-C11 -180° | 0.002 |
| 3 | C2-C3-C4-C5 6°; C2-C3-O6-C7 -66°; C3-O6-C7-C8 -174°; O6-C7-C8-C9 -124°; C8-C9-C10-C11 180° | 0.002 |
| 4 | C2-C3-C4-C5 116°; C2-C3-O6-C7 -65°; C3-O6-C7-C8 -179°; O6-C7-C8-C9 0°; C8-C9-C10-C11 180° | 0.011 |
| 5 | C2-C3-C4-C5 -127°; C2-C3-O6-C7 -67°; C3-O6-C7-C8 176°; O6-C7-C8-C9 122°; C8-C9-C10-C11 180° | 0.011 |

C#C[C@H](C=C)OC/C=C/CN:

| conformer | shape | relative energy (eV) |
| --- | --- | --- |
| 1 | C2-C3-C4-C5 5°; C2-C3-O6-C7 -64°; C3-O6-C7-C8 -67°; O6-C7-C8-C9 119°; C8-C9-C10-N11 -124° | 0.000 |
| 2 | C2-C3-C4-C5 5°; C2-C3-O6-C7 -64°; C3-O6-C7-C8 -65°; O6-C7-C8-C9 119°; C8-C9-C10-N11 -4° | 0.004 |
| 3 | C2-C3-C4-C5 5°; C2-C3-O6-C7 -64°; C3-O6-C7-C8 -67°; O6-C7-C8-C9 119°; C8-C9-C10-N11 5° | 0.008 |
| 4 | C2-C3-C4-C5 5°; C2-C3-O6-C7 -66°; C3-O6-C7-C8 -173°; O6-C7-C8-C9 -123°; C8-C9-C10-N11 -1° | 0.024 |
| 5 | C2-C3-C4-C5 3°; C2-C3-O6-C7 -68°; C3-O6-C7-C8 180°; O6-C7-C8-C9 -1°; C8-C9-C10-N11 1° | 0.028 |

C#C[C@H](C=C)OC/C=C\CN:

| conformer | shape | relative energy (eV) |
| --- | --- | --- |
| 1 | C2-C3-C4-C5 6°; C2-C3-O6-C7 -60°; C3-O6-C7-C8 -62°; O6-C7-C8-C9 121°; C8-C9-C10-N11 -121° | 0.000 |
| 2 | C2-C3-C4-C5 5°; C2-C3-O6-C7 -66°; C3-O6-C7-C8 -175°; O6-C7-C8-C9 -131°; C8-C9-C10-N11 128° | 0.063 |
| 3 | C2-C3-C4-C5 -126°; C2-C3-O6-C7 -67°; C3-O6-C7-C8 176°; O6-C7-C8-C9 126°; C8-C9-C10-N11 -122° | 0.081 |
| 4 | C2-C3-C4-C5 7°; C2-C3-O6-C7 -66°; C3-O6-C7-C8 -172°; O6-C7-C8-C9 -117°; C8-C9-C10-N11 -119° | 0.081 |
| 5 | C2-C3-C4-C5 -126°; C2-C3-O6-C7 -67°; C3-O6-C7-C8 176°; O6-C7-C8-C9 113°; C8-C9-C10-N11 122° | 0.096 |

C#C[C@H](C=C)OC/C=C/F:

| conformer | shape | relative energy (eV) |
| --- | --- | --- |
| 1 | C2-C3-C4-C5 5°; C2-C3-O6-C7 -65°; C3-O6-C7-C8 -173°; O6-C7-C8-C9 -117° | 0.000 |
| 2 | C2-C3-C4-C5 2°; C2-C3-O6-C7 60°; C3-O6-C7-C8 172°; O6-C7-C8-C9 117° | 0.002 |
| 3 | C2-C3-C4-C5 5°; C2-C3-O6-C7 -67°; C3-O6-C7-C8 177°; O6-C7-C8-C9 117° | 0.004 |
| 4 | C2-C3-C4-C5 -125°; C2-C3-O6-C7 -65°; C3-O6-C7-C8 -174°; O6-C7-C8-C9 -117° | 0.009 |
| 5 | C2-C3-C4-C5 3°; C2-C3-O6-C7 59°; C3-O6-C7-C8 173°; O6-C7-C8-C9 -2° | 0.010 |

C#C[C@H](C=C)OC/C=C\NC(C)=O:

| conformer | shape | relative energy (eV) |
| --- | --- | --- |
| 1 | C2-C3-C4-C5 125°; C2-C3-O6-C7 -162°; C3-O6-C7-C8 69°; O6-C7-C8-C9 30°; C8-C9-N10-C11 -176°; hydrogen bond N10-H···O6 2.06 Å | 0.000 |
| 2 | C2-C3-C4-C5 2°; C2-C3-O6-C7 -68°; C3-O6-C7-C8 177°; O6-C7-C8-C9 -18°; C8-C9-N10-C11 -179°; hydrogen bond N10-H···O6 2.00 Å | 0.032 |
| 3 | C2-C3-C4-C5 2°; C2-C3-O6-C7 -69°; C3-O6-C7-C8 179°; O6-C7-C8-C9 -21°; C8-C9-N10-C11 -180°; hydrogen bond N10-H···O6 2.01 Å | 0.032 |
| 4 | C2-C3-C4-C5 -118°; C2-C3-O6-C7 -64°; C3-O6-C7-C8 -172°; O6-C7-C8-C9 33°; C8-C9-N10-C11 178°; hydrogen bond N10-H···O6 2.03 Å | 0.058 |
| 5 | C2-C3-C4-C5 4°; C2-C3-O6-C7 62°; C3-O6-C7-C8 -180°; O6-C7-C8-C9 -1°; C8-C9-N10-C11 -179°; hydrogen bond N10-H···O6 2.00 Å | 0.063 |